## Acidities, computed (isolated molecules, 298.15 K, ±2 kJ/mol)

### O=[N+]([O-])CCc1cccc(C(F)(F)F)c1

ion formed,atom,deprotonation enthalpy (kJ/mol)
O=[N+]([O-])[CH-]Cc1cccc(C(F)(F)F)c1,C,1448.8

### O=[N+]([O-])CCc1cccc(CO)c1

ion formed,atom,deprotonation enthalpy (kJ/mol)
O=[N+]([O-])[CH-]Cc1cccc(CO)c1,C,1460.4
O=[N+]([O-])CCc1cccc(C[O-])c1,O,1518.9

### O=[N+]([O-])CCc1cccc(F)c1

ion formed,atom,deprotonation enthalpy (kJ/mol)
O=[N+]([O-])[CH-]Cc1cccc(F)c1,C,1460.5

### O=[N+]([O-])CCc1cccc(O)c1

ion formed,atom,deprotonation enthalpy (kJ/mol)
O=[N+]([O-])CCc1cccc([O-])c1,O,1426.5
O=[N+]([O-])[CH-]Cc1cccc(O)c1,C,1460.5

### O=[N+]([O-])CCc1cccc(S)c1

ion formed,atom,deprotonation enthalpy (kJ/mol)
O=[N+]([O-])CCc1cccc([S-])c1,S,1392.7
O=[N+]([O-])[CH-]Cc1cccc(S)c1,C,1459.0

### O=[N+]([O-])CCc1cccc([N+](=O)[O-])c1

ion formed,atom,deprotonation enthalpy (kJ/mol)
O=[N+]([O-])[CH-]Cc1cccc([N+](=O)[O-])c1,C,1437.4